Vibrations (computed, isolated molecules, harmonic)

C(=N\c1nccc2cocc12)/[C@H]1CCC[C@H]2NCC[C@H]2C1, C17H21N3O

Frequencies (harmonic, cm-1): 16, 21, 45, 53, 88, 135, 153, 172, 184, 222, 237, 243, 273, 306, 318, 338, 379, 411, 429, 468, 500, 506, 531, 543, 580, 608, 618, 620, 639, 661, 708, 744, 760, 777, 810, 820, 839, 851, 861, 881, 893, 914, 919, 939, 945, 959, 971, 983, 1002, 1030, 1051, 1064, 1070, 1075, 1083, 1092, 1105, 1116, 1128, 1160, 1182, 1185, 1195, 1229, 1234, 1237, 1238, 1245, 1255, 1286, 1291, 1294, 1311, 1316, 1336, 1346, 1352, 1354, 1378, 1385, 1391, 1398, 1401, 1409, 1420, 1421, 1445, 1450, 1485, 1489, 1490, 1493, 1496, 1508, 1524, 1557, 1584, 1675, 1696, 2922, 2954, 2976, 3012, 3015, 3026, 3030, 3038, 3048, 3054, 3059, 3071, 3074, 3083, 3094, 3112, 3190, 3213, 3293, 3300, 3532
Zero-point energy: 225.8 kcal/mol
Entropy at 298.15 K (vibrations below 60 cm^-1 counted as 60): 558.8 J/(mol K)
Rotational constants (GHz): 0.676, 0.128, 0.120

C(=N\c1ncccn1)/c1nccs1, C8H6N4S

Frequencies (harmonic, cm-1): 34, 63, 74, 125, 167, 240, 311, 348, 411, 490, 533, 555, 595, 636, 644, 686, 719, 750, 793, 812, 837, 893, 903, 910, 991, 1004, 1008, 1012, 1081, 1095, 1115, 1179, 1217, 1274, 1293, 1310, 1341, 1361, 1434, 1460, 1472, 1531, 1606, 1619, 1679, 3111, 3178, 3180, 3226, 3233, 3262
Zero-point energy: 84.1 kcal/mol
Entropy at 298.15 K (vibrations below 60 cm^-1 counted as 60): 429.1 J/(mol K)
Rotational constants (GHz): 2.786, 0.311, 0.286